Conformers, calculated (isolated molecules, atoms numbered as in the SMILES, hydrogens last, from a machine-learned potential, ±0.4 kJ/mol)

Cn1ncc(CO[C@@H]2CCC[C@@H]3CC[C@@H]3C2)c1NOC=O:

| conformer | shape | energy above the lowest (kJ/mol) |
| --- | --- | --- |
| 1 | C4-C5-C6-O7 131°; C5-C6-O7-C8 -72°; C6-O7-C8-C9 -83°; C5-C17-N18-O19 -112°; C17-N18-O19-C20 90° | 0.00 |
| 2 | C4-C5-C6-O7 179°; C5-C6-O7-C8 -170°; C6-O7-C8-C9 -66°; C5-C17-N18-O19 -108°; C17-N18-O19-C20 146°; hydrogen bond N18-H···O7 2.06 Å | 4.50 |
| 3 | C4-C5-C6-O7 128°; C5-C6-O7-C8 -75°; C6-O7-C8-C9 -85°; C5-C17-N18-O19 -74°; C17-N18-O19-C20 -93° | 5.40 |
| 4 | C4-C5-C6-O7 -169°; C5-C6-O7-C8 179°; C6-O7-C8-C9 65°; C5-C17-N18-O19 -104°; C17-N18-O19-C20 137°; hydrogen bond N18-H···O7 2.07 Å | 8.40 |
| 5 | C4-C5-C6-O7 -137°; C5-C6-O7-C8 66°; C6-O7-C8-C9 -172°; C5-C17-N18-O19 -111°; C17-N18-O19-C20 154° | 13.18 |

Cn1ncc(CO[C@@H]2CCC[C@H]3CC[C@H]3C2)c1NOC=O:

| conformer | shape | energy above the lowest (kJ/mol) |
| --- | --- | --- |
| 1 | C4-C5-C6-O7 136°; C5-C6-O7-C8 -74°; C6-O7-C8-C9 -84°; C5-C17-N18-O19 -113°; C17-N18-O19-C20 90°; hydrogen bond N18-H···O7 2.23 Å | 0.00 |
| 2 | C4-C5-C6-O7 138°; C5-C6-O7-C8 166°; C6-O7-C8-C9 -157°; C5-C17-N18-O19 -107°; C17-N18-O19-C20 95°; hydrogen bond N18-H···O7 2.18 Å | 5.89 |
| 3 | C4-C5-C6-O7 -54°; C5-C6-O7-C8 -73°; C6-O7-C8-C9 -83°; C5-C17-N18-O19 -96°; C17-N18-O19-C20 120°; hydrogen bond N18-H···O21 2.02 Å | 6.37 |
| 4 | C4-C5-C6-O7 -105°; C5-C6-O7-C8 68°; C6-O7-C8-C9 -148°; C5-C17-N18-O19 -69°; C17-N18-O19-C20 111°; hydrogen bond N18-H···O21 1.99 Å | 10.38 |
| 5 | C4-C5-C6-O7 155°; C5-C6-O7-C8 177°; C6-O7-C8-C9 -77°; C5-C17-N18-O19 106°; C17-N18-O19-C20 -143°; hydrogen bond N18-H···O7 2.20 Å | 14.82 |

Cn1nccc1C#Cc1c(C(F)F)ccc(Br)c1S(C)(=O)=O:

| conformer | shape | energy above the lowest (kJ/mol) |
| --- | --- | --- |
| 1 | C9-C10-C11-F12 80°; C16-C18-S19-C20 76° | 0.00 |
| 2 | C9-C10-C11-F12 78°; C16-C18-S19-C20 -72° | 2.04 |
| 3 | C9-C10-C11-F12 165°; C16-C18-S19-C20 73° | 2.33 |
| 4 | C9-C10-C11-F12 163°; C16-C18-S19-C20 -75° | 5.35 |
| 5 | C9-C10-C11-F12 165°; C16-C18-S19-C20 72° | 7.25 |

Cn1nccc1/N=N/[C@@]1(N)CCS[C@@H](NO)[C@H](C#N)C1:

| conformer | shape | energy above the lowest (kJ/mol) |
| --- | --- | --- |
| 1 | C5-C6-N7-N8 -1°; N7-N8-C9-N10 -8°; N8-C9-N10-H26 54°; S13-C14-N15-O16 69°; C14-N15-O16-H34 -121° | 0.00 |
| 2 | C5-C6-N7-N8 3°; N7-N8-C9-N10 -8°; N8-C9-N10-H26 55°; S13-C14-N15-O16 -80°; C14-N15-O16-H34 108° | 0.65 |
| 3 | C5-C6-N7-N8 0°; N7-N8-C9-N10 90°; N8-C9-N10-H26 -58°; S13-C14-N15-O16 -143°; C14-N15-O16-H34 -109° | 3.01 |
| 4 | C5-C6-N7-N8 0°; N7-N8-C9-N10 22°; N8-C9-N10-H26 -48°; S13-C14-N15-O16 72°; C14-N15-O16-H34 -115° | 5.33 |
| 5 | C5-C6-N7-N8 3°; N7-N8-C9-N10 162°; N8-C9-N10-H26 53°; S13-C14-N15-O16 -80°; C14-N15-O16-H34 110° | 5.65 |

Cn1nccc1/N=N/[C@@]1(N)CCS[C@H](NO)[C@H](C#N)C1:

| conformer | shape | energy above the lowest (kJ/mol) |
| --- | --- | --- |
| 1 | C5-C6-N7-N8 1°; N7-N8-C9-N10 18°; N8-C9-N10-H26 -170°; S13-C14-N15-O16 146°; C14-N15-O16-H34 109° | 0.00 |
| 2 | C5-C6-N7-N8 1°; N7-N8-C9-N10 121°; N8-C9-N10-H26 -69°; S13-C14-N15-O16 -50°; C14-N15-O16-H34 -134° | 0.01 |
| 3 | C5-C6-N7-N8 0°; N7-N8-C9-N10 125°; N8-C9-N10-H26 -71°; S13-C14-N15-O16 -162°; C14-N15-O16-H34 -114° | 0.16 |
| 4 | C5-C6-N7-N8 -2°; N7-N8-C9-N10 7°; N8-C9-N10-H26 -58°; S13-C14-N15-O16 -175°; C14-N15-O16-H34 -115°; hydrogen bond N15-H···N10 2.09 Å | 1.46 |
| 5 | C5-C6-N7-N8 0°; N7-N8-C9-N10 -157°; N8-C9-N10-H26 -47°; S13-C14-N15-O16 147°; C14-N15-O16-H34 109° | 3.69 |

Cn1nccc1/N=N/[C@@]12CCS[C@@H]1C[C@@H](NN)OC2:

| conformer | shape | energy above the lowest (kJ/mol) |
| --- | --- | --- |
| 1 | C5-C6-N7-N8 -4°; N7-N8-C9-C10 -128°; C14-C15-N16-N17 177°; C15-N16-N17-H34 -32°; N8 on C9 axial; C10 on C9 equatorial; S12 on C13 axial; N16 on C15 equatorial | 0.00 |
| 2 | C5-C6-N7-N8 3°; N7-N8-C9-C10 -126°; C14-C15-N16-N17 -175°; C15-N16-N17-H34 -80°; N8 on C9 axial; C10 on C9 equatorial; S12 on C13 axial; N16 on C15 equatorial | 3.09 |
| 3 | C5-C6-N7-N8 -6°; N7-N8-C9-C10 -131°; C14-C15-N16-N17 62°; C15-N16-N17-H34 79°; N8 on C9 axial; C10 on C9 equatorial; S12 on C13 axial; N16 on C15 equatorial | 4.60 |
| 4 | C5-C6-N7-N8 4°; N7-N8-C9-C10 -139°; C14-C15-N16-N17 -177°; C15-N16-N17-H34 -79°; N8 on C9 equatorial; C10 on C9 axial; S12 on C13 equatorial; N16 on C15 axial | 12.99 |
| 5 | C5-C6-N7-N8 3°; N7-N8-C9-C10 -70°; C14-C15-N16-N17 176°; C15-N16-N17-H34 -29° | 15.78 |